Conformers, computed (isolated molecules, atoms numbered as in the SMILES, hydrogens last, ±0.1 kcal/mol):

CC(=O)N[C@H]1C[C@H]2CCS[C@H]2[C@@H](N)[C@@H]1CCCc1csnc1N

conformer	shape	relative energy (kcal/mol)
1	C1-C2-N4-C5 -176°; C2-N4-C5-C6 89°; C11-C12-N13-H38 -50°; C12-C14-C15-C16 -60°; C14-C15-C16-C17 -179°; N4 on C5 equatorial; C8 on C7 equatorial; S10 on C11 axial; N13 on C12 equatorial; C15 on C14 equatorial	0.00
2	C1-C2-N4-C5 -179°; C2-N4-C5-C6 130°; C11-C12-N13-H38 -171°; C12-C14-C15-C16 -57°; C14-C15-C16-C17 -176°; N4 on C5 equatorial; C8 on C7 equatorial; S10 on C11 axial; N13 on C12 equatorial; C15 on C14 equatorial	0.12
3	C1-C2-N4-C5 -180°; C2-N4-C5-C6 122°; C11-C12-N13-H38 -169°; C12-C14-C15-C16 -40°; C14-C15-C16-C17 -74°; N4 on C5 equatorial; C8 on C7 equatorial; S10 on C11 axial; N13 on C12 equatorial; C15 on C14 equatorial	0.14
4	C1-C2-N4-C5 -17°; C2-N4-C5-C6 129°; C11-C12-N13-H38 74°; C12-C14-C15-C16 155°; C14-C15-C16-C17 -75°; N4 on C5 equatorial; C8 on C7 equatorial; S10 on C11 axial; N13 on C12 equatorial; C15 on C14 equatorial	1.01
5	C1-C2-N4-C5 -177°; C2-N4-C5-C6 82°; C11-C12-N13-H38 65°; C12-C14-C15-C16 154°; C14-C15-C16-C17 -154°; N4 on C5 equatorial; C8 on C7 equatorial; S10 on C11 axial; N13 on C12 equatorial; C15 on C14 equatorial	1.65

CC(=O)N[C@H]1C[C@H]2CCS[C@@H]2[C@@H](N)[C@H]1CCCc1csnc1N

conformer	shape	relative energy (kcal/mol)
1	C1-C2-N4-C5 177°; C2-N4-C5-C6 153°; C11-C12-N13-H38 -64°; C12-C14-C15-C16 66°; C14-C15-C16-C17 167°; N4 on C5 equatorial; C8 on C7 equatorial; S10 on C11 equatorial; N13 on C12 equatorial; C15 on C14 axial	0.00
2	C1-C2-N4-C5 180°; C2-N4-C5-C6 157°; C11-C12-N13-H38 -171°; C12-C14-C15-C16 -95°; C14-C15-C16-C17 165°; N4 on C5 equatorial; C8 on C7 equatorial; S10 on C11 equatorial; N13 on C12 equatorial; C15 on C14 axial	0.66
3	C1-C2-N4-C5 179°; C2-N4-C5-C6 79°; C11-C12-N13-H38 -59°; C12-C14-C15-C16 -118°; C14-C15-C16-C17 176°; N4 on C5 equatorial; C8 on C7 equatorial; S10 on C11 equatorial; N13 on C12 equatorial; C15 on C14 axial	1.95
4	C1-C2-N4-C5 178°; C2-N4-C5-C6 76°; C11-C12-N13-H38 -52°; C12-C14-C15-C16 -61°; C14-C15-C16-C17 -177°; hydrogen bond N4-H···N13 2.15 Å	2.41
5	C1-C2-N4-C5 178°; C2-N4-C5-C6 169°; C11-C12-N13-H38 61°; C12-C14-C15-C16 -148°; C14-C15-C16-C17 61°; N4 on C5 equatorial; C8 on C7 equatorial; S10 on C11 equatorial; N13 on C12 equatorial; C15 on C14 axial	2.59

C#C[C@]1([C@H](O)OC(=O)[C@@]2(N)CCC[C@H]2C(=O)O)C[C@@H](C#N)[C@H]1NN

conformer	shape	relative energy (kcal/mol)
1	C2-C3-C4-O5 60°; C3-C4-O5-H27 -62°; C3-C4-O6-C7 -156°; C4-O6-C7-O8 14°; O6-C7-C9-N10 156°; hydrogen bond O17-H···N10 1.91 Å	0.00
2	C2-C3-C4-O5 64°; C3-C4-O5-H27 179°; C3-C4-O6-C7 179°; C4-O6-C7-O8 2°; O6-C7-C9-N10 -159°; hydrogen bond O5-H···O8 2.08 Å	0.17
3	C2-C3-C4-O5 -177°; C3-C4-O5-H27 173°; C3-C4-O6-C7 -177°; C4-O6-C7-O8 5°; O6-C7-C9-N10 -153°; hydrogen bond O5-H···O8 2.09 Å; hydrogen bond N24-H···O16 2.01 Å	0.97
4	C2-C3-C4-O5 53°; C3-C4-O5-H27 -48°; C3-C4-O6-C7 -151°; C4-O6-C7-O8 0°; O6-C7-C9-N10 43°	1.81
5	C2-C3-C4-O5 57°; C3-C4-O5-H27 -50°; C3-C4-O6-C7 -152°; C4-O6-C7-O8 -3°; O6-C7-C9-N10 37°	2.89